# Computed isomers (isolated molecules, 298.15 K)

## C8H8F2S2 (±2 kJ/mol)

{"isomer": "CSc1ccc(C(F)(F)S)cc1", "enthalpy_above_the_lowest_of_these_kj_per_mol": 1}
{"isomer": "FCSSCc1ccc(F)cc1", "enthalpy_above_the_lowest_of_these_kj_per_mol": 12}
{"isomer": "CSc1cccc(C(F)F)c1S", "enthalpy_above_the_lowest_of_these_kj_per_mol": 0}

## C13H23N3 (±1.1 kJ/mol)

{"isomer": "C1CCC(/N=N/[C@]23CCCC[C@@H]2CCN3)C1", "enthalpy_above_the_lowest_of_these_kj_per_mol": 13}
{"isomer": "C1CCC(/N=N/[C@]23CCCC[C@H]2CCN3)C1", "enthalpy_above_the_lowest_of_these_kj_per_mol": 0}